Reaction thermochemistry, computed (isolated molecules, 298.15 K, machine-learned potential, ±0.6 kcal/mol)

| reaction | reaction enthalpy (kcal/mol) |
| --- | --- |
| CS(=O)(=O)C1COC1=O + ClCl (chlorine) ⇌ CS(=O)(=O)C1(Cl)COC1=O + Cl (hydrogen chloride) | -24.0 |
| CS(=O)(=O)C1COC1=O + ClCl (chlorine) ⇌ O=C1OCC1S(=O)(=O)CCl + Cl (hydrogen chloride) | -22.3 |